A distorted molecule: computed positions (Å) and forces (kcal/mol/Å, ±0.2); atoms in the order of the SMILES, hydrogens last

CC(C)[C@H](CC=O)Cc1ccc(F)cc1

Energy above the relaxed shape: 64.5 kcal/mol

C1: at (-0.442, -1.565, -2.061); force (6.5, 3.8, -33.9)
C2: at (-0.290, -0.133, -1.516); force (-16.8, 10.6, -11.6)
C3: at (-0.163, 0.945, -2.662); force (-33.0, -144.9, -57.8)
C4: at (0.835, 0.013, -0.531); force (82.5, 6.1, -15.7)
C5: at (2.342, -0.452, -1.117); force (-123.9, 49.4, -70.5)
C6: at (3.422, 0.195, -0.436); force (38.6, -138.5, -134.3)
O7: at (3.411, 0.916, 0.417); force (-22.9, 160.2, 177.8)
C8: at (0.675, -0.722, 0.772); force (-51.9, -13.3, -27.7)
C9: at (-0.448, -0.164, 1.539); force (-36.3, -14.0, 10.8)
C10: at (-0.373, 1.017, 2.161); force (67.4, 113.8, 23.0)
C11: at (-1.433, 1.671, 2.877); force (115.2, 67.8, -15.2)
C12: at (-2.590, 1.117, 2.877); force (-105.7, -117.6, 36.6)
F13: at (-3.542, 1.572, 3.731); force (-5.8, 8.1, -14.0)
C14: at (-2.775, -0.253, 2.404); force (65.0, 59.7, -30.4)
C15: at (-1.703, -0.782, 1.664); force (-25.0, 22.3, 27.6)
H16: at (-0.470, -2.321, -1.270); force (-2.6, 3.8, -3.8)
H17: at (-1.357, -1.672, -2.722); force (22.3, 3.4, 20.5)
H18: at (0.446, -1.791, -2.725); force (-20.5, 2.0, 15.5)
H19: at (-1.221, 0.117, -0.955); force (10.2, -2.5, -7.8)
H20: at (-1.075, 0.712, -3.357); force (31.1, 29.4, 30.2)
H21: at (-0.062, 1.849, -2.249); force (0.4, 83.2, 24.1)
H22: at (0.685, 0.669, -3.335); force (-7.2, 10.9, 15.4)
H23: at (1.007, 1.091, -0.303); force (-8.8, -14.2, -1.4)
H24: at (2.342, -0.114, -2.267); force (8.4, -17.2, 54.3)
H25: at (2.339, -1.506, -1.129); force (14.0, -29.9, 2.0)
H26: at (4.372, -0.155, -0.767); force (36.8, -13.2, -21.9)
H27: at (0.479, -1.776, 0.616); force (-0.7, -8.2, -6.8)
H28: at (1.527, -0.684, 1.331); force (55.3, 8.4, 33.3)
H29: at (0.641, 1.681, 2.070); force (-54.8, -43.0, 7.3)
H30: at (-1.294, 2.668, 3.381); force (0.8, -30.2, -15.1)
H31: at (-3.680, -0.759, 2.449); force (-33.8, -14.6, 6.6)
H32: at (-1.863, -1.691, 1.193); force (-4.8, -41.5, -17.0)